## Calculated bonds broken and formed (gas phase, 298.15 K, bond dissociation enthalpies in kJ/mol, machine-learned potential, ±2 kJ/mol)

CC=CCC(N)=O + ClCl (chlorine) -> NCl + CC=CCC(=O)Cl
Broken: N-C in CC=CCC(N)=O 414.2, Cl-Cl in ClCl (chlorine) 242.0
Formed: N-Cl in NCl 256.4, C-Cl in CC=CCC(=O)Cl 352.9
ΔH = 656.2 - 609.3 = 46.9 kJ/mol

CC=CCC1CC1 + OO (hydrogen peroxide) -> O (water) + CC=C(O)CC1CC1
Broken: H-C in CC=CCC1CC1 454.0, O-O in OO (hydrogen peroxide) 209.5
Formed: H-O in O (water) 496.4, C-O in CC=C(O)CC1CC1 456.3
ΔH = 663.5 - 952.7 = -289.2 kJ/mol

CC=CCC=O + OO (hydrogen peroxide) -> CO (methanol) + O=CCC=CO
Broken: C-C in CC=CCC=O 425.7, O-O in OO (hydrogen peroxide) 209.5
Formed: C-O in CO (methanol) 384.1, C-O in O=CCC=CO 467.2
ΔH = 635.2 - 851.3 = -216.1 kJ/mol

CC=CCCC#N + BrBr (bromine) -> CBr (bromomethane) + N#CCCC=CBr
Broken: C-C in CC=CCCC#N 424.6, Br-Br in BrBr (bromine) 192.5
Formed: C-Br in CBr (bromomethane) 293.5, C-Br in N#CCCC=CBr 336.4
ΔH = 617.1 - 629.9 = -12.8 kJ/mol

CC=CCCN + [H][H] (hydrogen) -> N (ammonia) + CC=CCC
Broken: N-C in CC=CCCN 361.3, H-H in [H][H] (hydrogen) 435.4
Formed: N-H in N (ammonia) 448.6, C-H in CC=CCC 424.8
ΔH = 796.7 - 873.4 = -76.7 kJ/mol

CC=CCCl + ClCl (chlorine) -> CCl (chloromethane) + ClC=CCCl
Broken: C-C in CC=CCCl 429.0, Cl-Cl in ClCl (chlorine) 242.0
Formed: C-Cl in CCl (chloromethane) 349.7, C-Cl in ClC=CCCl 398.0
ΔH = 671.0 - 747.7 = -76.7 kJ/mol